**Conformers, calculated (gas phase, atoms numbered as in the SMILES, hydrogens last, from a machine-learned potential, ±0.4 kJ/mol)**

CN(C)[C@](N)(O)Cc1ccc(F)cc1:

| conformer | shape | ΔE (kJ/mol) |
| --- | --- | --- |
| 1 | C1-N2-C4-N5 -174°; N2-C4-N5-H21 168°; N2-C4-O6-H23 82°; N2-C4-C7-C8 -166°; C4-C7-C8-C9 102° | 0.0 |
| 2 | C1-N2-C4-N5 -59°; N2-C4-N5-H21 179°; N2-C4-O6-H23 -60°; N2-C4-C7-C8 66°; C4-C7-C8-C9 -81° | 5.7 |
| 3 | C1-N2-C4-N5 57°; N2-C4-N5-H21 56°; N2-C4-O6-H23 75°; N2-C4-C7-C8 -69°; C4-C7-C8-C9 58° | 6.1 |
| 4 | C1-N2-C4-N5 -63°; N2-C4-N5-H21 -60°; N2-C4-O6-H23 -178°; N2-C4-C7-C8 175°; C4-C7-C8-C9 -88° | 6.6 |
| 5 | C1-N2-C4-N5 -178°; N2-C4-N5-H21 -166°; N2-C4-O6-H23 46°; N2-C4-C7-C8 -55°; C4-C7-C8-C9 113° | 7.1 |

C=C(c1cn[nH]c1)C(F)(F)F:

| conformer | shape | ΔE (kJ/mol) |
| --- | --- | --- |
| 1 | C1-C2-C3-C4 11°; C1-C2-C8-F9 -2° | 0.0 |
| 2 | C1-C2-C3-C4 -180°; C1-C2-C8-F9 -121° | 4.7 |